**Computed vibrations of O=C(O)CCC(=S)CO, C5H8O3S (isolated molecules, harmonic)**

Harmonic vibrations (cm^-1): 50, 57, 90, 143, 188, 239, 312, 365, 410, 492, 506, 545, 576, 631, 664, 731, 819, 920, 962, 981, 1050, 1093, 1155, 1178, 1192, 1235, 1257, 1276, 1326, 1382, 1386, 1432, 1447, 1464, 1482, 1486, 1794, 3032, 3061, 3066, 3078, 3109, 3126, 3757, 3768
Zero-point energy: 349 kJ/mol
Entropy at 298.15 K (vibrations below 60 cm^-1 counted as 60): 409.5 J/(mol K)
Rotational constants (GHz): 1.775, 1.041, 0.800